Electron affinities of radicals, computed (isolated molecules, 298.15 K, ±0.02 eV)

radical: anion; electron affinity (eV)
- C=CN1CC([N+](=O)[O-])[CH]C1=O: C=CN1CC([N+](=O)[O-])[CH-]C1=O; 2.689